# House of single atoms of C, C16, calculated

Start (Å):
C (-2.82, -0.03, -0.12); C (-1.57, -0.00, -0.00); C (-0.17, 0.07, 0.03); C (1.24, -0.01, -0.03); C (2.48, 0.02, -0.04); C (2.92, 1.05, -0.02); C (2.88, 2.32, 0.03); C (3.02, 3.60, -0.00); C (2.13, 4.77, 0.15); C (1.07, 5.61, -0.05); C (0.10, 6.59, -0.12); C (-0.94, 5.93, -0.05); C (-1.76, 4.89, 0.11); C (-2.75, 3.93, 0.04); C (-2.90, 2.77, -0.08); C (-2.86, 1.26, 0.01)

Relaxed: C16
Energy released: 1003 kJ/mol, ±2%

Relaxed positions (Å):
C (-2.45, 0.44, -0.04); C (-1.35, -0.35, -0.04); C (-0.15, -0.64, -0.03); C (1.19, -0.42, -0.01); C (2.23, 0.22, -0.00); C (3.03, 1.32, 0.01); C (3.31, 2.52, 0.02); C (3.10, 3.86, 0.02); C (2.45, 4.90, 0.02); C (1.35, 5.70, 0.02); C (0.16, 5.98, 0.01); C (-1.18, 5.76, -0.01); C (-2.23, 5.12, -0.02); C (-3.02, 4.02, -0.03); C (-3.30, 2.83, -0.04); C (-3.09, 1.49, -0.04)

* * *

# Spiral of single atoms of Si, Si29

Start (Å):
Si (-0.64, 1.04, 0.05); Si (-1.85, -0.05, -0.01); Si (-1.55, -1.98, -0.01); Si (0.07, -2.93, 0.00); Si (2.02, -2.52, 0.03); Si (3.37, -1.11, -0.05); Si (3.66, 0.82, 0.00); Si (3.13, 2.66, 0.10); Si (1.77, 3.92, 0.02); Si (0.07, 4.64, -0.01); Si (-1.87, 4.44, 0.03); Si (-3.48, 3.60, -0.01); Si (-4.83, 2.16, 0.08); Si (-5.48, 0.46, 0.00); Si (-5.58, -1.55, 0.07); Si (-5.04, -3.45, 0.03); Si (-3.86, -4.81, -0.12); Si (-2.24, -5.94, 0.06); Si (-0.30, -6.42, -0.04); Si (1.62, -6.44, -0.11); Si (3.49, -5.86, 0.10); Si (5.04, -4.81, 0.05); Si (6.35, -3.44, -0.08); Si (7.09, -1.61, -0.11); Si (7.55, 0.26, -0.06); Si (7.42, 2.17, -0.04); Si (6.59, 4.10, -0.05); Si (5.58, 5.62, -0.06); Si (4.16, 7.07, 0.05)

Relaxed: Si29
Energy released: 1340 kcal/mol, ±2%

Relaxed positions (Å):
Si (1.01, 0.11, 0.56); Si (-1.27, -0.48, 0.67); Si (-2.09, -0.92, -1.60); Si (0.29, -1.13, -1.47); Si (1.76, -2.89, -2.25); Si (3.75, -1.79, -1.45); Si (3.30, -0.34, 0.81); Si (4.20, 1.57, 1.77); Si (2.88, 3.42, 1.06); Si (0.94, 2.44, 0.09); Si (-1.30, 2.21, 0.59); Si (-2.91, 1.17, -0.68); Si (-4.84, 1.02, 0.68); Si (-2.85, 1.04, 1.90); Si (-2.60, -1.33, 2.55); Si (-4.74, -1.36, 1.43); Si (-3.03, -2.22, 0.15); Si (-1.41, -3.31, 1.55); Si (0.45, -3.08, 0.12); Si (1.23, -4.99, -1.20); Si (2.64, -3.61, 0.08); Si (4.39, -2.38, 0.96); Si (6.03, -1.93, -0.73); Si (5.21, 1.67, -2.40); Si (5.86, 0.47, -0.46); Si (6.32, 2.23, 1.01); Si (4.54, 2.88, -0.44); Si (3.40, 0.52, -1.55); Si (1.12, 1.06, -1.79)